**Conformers, computed (gas phase, atoms numbered as in the SMILES, hydrogens last, from a machine-learned potential, ±0.4 kJ/mol)**

CC[P@](CC=O)OC(=O)c1nc(Cl)c(Cl)c(C(F)F)n1:

conformer: shape | relative energy (kJ/mol)
- 1: C1-C2-P3-C4 175°; C2-P3-C4-C5 -55°; P3-C4-C5-O6 -86°; C2-P3-O7-C8 172°; P3-O7-C8-O9 1° | 0.0
- 2: C1-C2-P3-C4 -69°; C2-P3-C4-C5 -49°; P3-C4-C5-O6 94°; C2-P3-O7-C8 178°; P3-O7-C8-O9 -10° | 0.5
- 3: C1-C2-P3-C4 173°; C2-P3-C4-C5 82°; P3-C4-C5-O6 -95°; C2-P3-O7-C8 180°; P3-O7-C8-O9 -11° | 3.4
- 4: C1-C2-P3-C4 174°; C2-P3-C4-C5 81°; P3-C4-C5-O6 -95°; C2-P3-O7-C8 179°; P3-O7-C8-O9 -10° | 4.6
- 5: C1-C2-P3-C4 54°; C2-P3-C4-C5 -173°; P3-C4-C5-O6 -102°; C2-P3-O7-C8 -75°; P3-O7-C8-O9 9° | 6.9

CC[P@](CCOc1ccccc1)[C@H]1[C@@H](OC)[C@H](SC)[C@@H]1B(O)O:

- 1: C1-C2-P3-C4 -72°; C2-P3-C4-C5 116°; P3-C4-C5-O6 179°; C4-C5-O6-C7 -178°; C5-O6-C7-C8 -2° | 0.0
- 2: C1-C2-P3-C4 -168°; C2-P3-C4-C5 -178°; P3-C4-C5-O6 -179°; C4-C5-O6-C7 -177°; C5-O6-C7-C8 -4° | 7.8
- 3: C1-C2-P3-C4 -68°; C2-P3-C4-C5 -153°; P3-C4-C5-O6 -37°; C4-C5-O6-C7 171°; C5-O6-C7-C8 -173° | 8.1
- 4: C1-C2-P3-C4 80°; C2-P3-C4-C5 -52°; P3-C4-C5-O6 -174°; C4-C5-O6-C7 178°; C5-O6-C7-C8 2° | 8.5

CC[P@](CCOc1ccccc1)[C@H]1[C@@H](OC)[C@@H](SC)[C@H]1B(O)O:

- 1: C1-C2-P3-C4 174°; C2-P3-C4-C5 81°; P3-C4-C5-O6 178°; C4-C5-O6-C7 -179°; C5-O6-C7-C8 -180°; hydrogen bond O23-H···O15 1.89 Å | 0.0
- 2: C1-C2-P3-C4 -71°; C2-P3-C4-C5 104°; P3-C4-C5-O6 178°; C4-C5-O6-C7 -178°; C5-O6-C7-C8 -1° | 40.2

CC[P@](CCl)c1cc(O)c(Cl)c(/C=C/NC(C)=O)c1:

- 1: C1-C2-P3-C4 170°; C2-P3-C4-Cl5 72°; C2-P3-C6-C7 43°; C7-C8-O9-H28 -180°; C10-C12-C13-C14 -160° | 0.0
- 2: C1-C2-P3-C4 169°; C2-P3-C4-Cl5 72°; C2-P3-C6-C7 -152°; C7-C8-O9-H28 180°; C10-C12-C13-C14 -156° | 0.3
- 3: C1-C2-P3-C4 -69°; C2-P3-C4-Cl5 -48°; C2-P3-C6-C7 2°; C7-C8-O9-H28 180°; C10-C12-C13-C14 -152° | 3.2
- 4: C1-C2-P3-C4 -79°; C2-P3-C4-Cl5 -174°; C2-P3-C6-C7 -135°; C7-C8-O9-H28 -179°; C10-C12-C13-C14 -156° | 5.0
- 5: C1-C2-P3-C4 -94°; C2-P3-C4-Cl5 75°; C2-P3-C6-C7 -161°; C7-C8-O9-H28 179°; C10-C12-C13-C14 -156° | 5.5

CC[P@](CNC)[C@@]1(S)CCCN[C@@]1(C)F:

- 1: C1-C2-P3-C4 -74°; C2-P3-C4-N5 97°; P3-C4-N5-C6 176°; C2-P3-C7-S8 168°; P3-C7-S8-H27 69°; P3 on C7 equatorial; S8 on C7 axial; C14 on C13 equatorial; F15 on C13 axial | 0.0
- 2: C1-C2-P3-C4 -79°; C2-P3-C4-N5 -53°; P3-C4-N5-C6 167°; C2-P3-C7-S8 -86°; P3-C7-S8-H27 44° | 2.2
- 3: C1-C2-P3-C4 -82°; C2-P3-C4-N5 154°; P3-C4-N5-C6 177°; C2-P3-C7-S8 -77°; P3-C7-S8-H27 -38° | 4.1
- 4: C1-C2-P3-C4 -80°; C2-P3-C4-N5 -53°; P3-C4-N5-C6 167°; C2-P3-C7-S8 -84°; P3-C7-S8-H27 150° | 5.7
- 5: C1-C2-P3-C4 56°; C2-P3-C4-N5 72°; P3-C4-N5-C6 178°; C2-P3-C7-S8 66°; P3-C7-S8-H27 -47°; P3 on C7 equatorial; S8 on C7 axial; C14 on C13 equatorial; F15 on C13 axial | 8.8